Conformers of N#C[C@@H](Cc1nc[nH]n1)[C@@]12C[C@]1(/C=N\[C@H]1CCCSC1)CCS2 (computed, gas phase, atoms numbered as in the SMILES, hydrogens last, machine-learned potential, ±0.004 eV)

conformer,shape,relative energy (eV)
1,C2-C3-C4-C5 -152°; C3-C4-C5-N6 58°; C2-C3-C10-C11 86°; C11-C12-C13-N14 -148°; C13-N14-C15-C16 150°,0.000
2,C2-C3-C4-C5 -70°; C3-C4-C5-N6 -53°; C2-C3-C10-C11 80°; C11-C12-C13-N14 -79°; C13-N14-C15-C16 113°,0.105
3,C2-C3-C4-C5 -64°; C3-C4-C5-N6 155°; C2-C3-C10-C11 -152°; C11-C12-C13-N14 163°; C13-N14-C15-C16 110°; N14 on C15 axial,0.116
4,C2-C3-C4-C5 63°; C3-C4-C5-N6 78°; C2-C3-C10-C11 -27°; C11-C12-C13-N14 145°; C13-N14-C15-C16 113°,0.198